## Calculated conformers (gas phase, atoms numbered as in the SMILES, hydrogens last, ±0.1 kcal/mol)

### CC(C)(C)[C@@H]1C[C@H](C(F)(F)F)CCC1=O

conformer,shape,relative energy (kcal/mol)
1,C1-C2-C5-C6 61°; C6-C7-C8-F9 -61°,0.00
2,C1-C2-C5-C6 -166°; C6-C7-C8-F9 -59°,2.08
3,C1-C2-C5-C6 65°; C6-C7-C8-F9 -67°,3.19

### NCC(=O)OC(=O)CCl

conformer,shape,relative energy (kcal/mol)
1,H10-N1-C2-C3 -57°; N1-C2-C3-O4 1°; C2-C3-O5-C6 -164°; C3-O5-C6-O7 -141°; O5-C6-C8-Cl9 39°,0.00
2,H10-N1-C2-C3 -57°; N1-C2-C3-O4 2°; C2-C3-O5-C6 -152°; C3-O5-C6-O7 30°; O5-C6-C8-Cl9 -172°,1.23
3,H10-N1-C2-C3 -59°; N1-C2-C3-O4 0°; C2-C3-O5-C6 174°; C3-O5-C6-O7 150°; O5-C6-C8-Cl9 -157°,1.71
4,H10-N1-C2-C3 -56°; N1-C2-C3-O4 -10°; C2-C3-O5-C6 46°; C3-O5-C6-O7 16°; O5-C6-C8-Cl9 72°,1.71
5,H10-N1-C2-C3 -39°; N1-C2-C3-O4 14°; C2-C3-O5-C6 167°; C3-O5-C6-O7 140°; O5-C6-C8-Cl9 -40°,1.76

15
NCC(=O)OC(=O)CCl conformer 1, 0.00 kcal/mol
N -1.276 2.202 1.320
C -0.404 1.062 1.453
C -0.480 0.062 0.325
O -1.168 0.138 -0.651
O 0.339 -1.009 0.586
C 0.684 -1.871 -0.436
O 0.742 -3.040 -0.223
C 1.054 -1.261 -1.770
Cl 2.014 0.222 -1.596
H -1.085 2.686 0.453
H -2.240 1.901 1.267
H 0.635 1.386 1.519
H -0.614 0.528 2.380
H 0.153 -1.013 -2.320
H 1.647 -1.993 -2.306

15
NCC(=O)OC(=O)CCl conformer 2, 1.23 kcal/mol
N 0.241 0.565 3.106
C 0.532 0.759 1.707
C -0.216 -0.153 0.763
O -1.032 -0.968 1.053
O 0.230 0.049 -0.540
C -0.637 -0.201 -1.589
O -1.815 -0.084 -1.526
C 0.197 -0.582 -2.787
Cl -0.763 -0.702 -4.256
H -0.751 0.670 3.270
H 0.472 -0.379 3.383
H 0.300 1.783 1.412
H 1.598 0.628 1.520
H 0.664 -1.544 -2.588
H 0.979 0.158 -2.928

15
NCC(=O)OC(=O)CCl conformer 3, 1.71 kcal/mol
N -2.612 -0.525 -1.275
C -1.671 0.485 -0.861
C -0.319 -0.036 -0.422
O 0.014 -1.186 -0.390
O 0.491 1.011 -0.086
C 1.762 0.837 0.472
O 2.581 1.665 0.251
C 1.926 -0.364 1.377
Cl 3.272 -0.130 2.493
H -2.240 -1.054 -2.051
H -2.765 -1.189 -0.528
H -2.079 1.066 -0.034
H -1.499 1.196 -1.669
H 2.118 -1.243 0.772
H 1.020 -0.535 1.949

15
NCC(=O)OC(=O)CCl conformer 4, 1.71 kcal/mol
N 0.134 -2.005 2.120
C 0.326 -0.968 1.137
C -0.706 -0.963 0.026
O -1.516 -1.806 -0.180
O -0.778 0.216 -0.740
C 0.344 0.821 -1.197
O 1.427 0.313 -1.250
C 0.028 2.216 -1.670
Cl -0.294 3.244 -0.255
H -0.790 -1.943 2.524
H 0.190 -2.914 1.682
H 0.303 0.014 1.613
H 1.308 -1.063 0.679
H -0.861 2.220 -2.292
H 0.884 2.619 -2.196

### CCOC(=O)C(O)O

conformer,shape,relative energy (kcal/mol)
1,C1-C2-O3-C4 178°; C2-O3-C4-O5 2°; O3-C4-C6-O7 -156°; C4-C6-O7-H15 -22°; C4-C6-O8-H16 70°; hydrogen bond O7-H···O5 2.11 Å,0.00
2,C1-C2-O3-C4 82°; C2-O3-C4-O5 3°; O3-C4-C6-O7 82°; C4-C6-O7-H15 73°; C4-C6-O8-H16 -21°; hydrogen bond O8-H···O5 2.10 Å,0.03
3,C1-C2-O3-C4 84°; C2-O3-C4-O5 -1°; O3-C4-C6-O7 -81°; C4-C6-O7-H15 -72°; C4-C6-O8-H16 21°; hydrogen bond O8-H···O5 2.10 Å,0.18

16
CCOC(=O)C(O)O conformer 1, 0.00 kcal/mol
C -1.554 -1.513 -1.653
C -0.411 -0.556 -1.443
O -0.446 -0.147 -0.057
C 0.527 0.668 0.315
O 1.390 1.106 -0.411
C 0.496 0.977 1.810
O 1.127 2.191 2.027
O 1.103 -0.087 2.499
H -2.506 -1.032 -1.441
H -1.451 -2.382 -1.007
H -1.560 -1.850 -2.688
H -0.495 0.333 -2.064
H 0.555 -1.017 -1.639
H -0.524 1.023 2.179
H 1.704 2.343 1.267
H 2.045 -0.056 2.306

16
CCOC(=O)C(O)O conformer 2, 0.03 kcal/mol
C 0.709 1.219 -1.855
C 1.520 0.388 -0.891
O 0.848 0.287 0.385
C -0.107 -0.624 0.465
O -0.415 -1.403 -0.407
C -0.854 -0.574 1.797
O -1.820 0.444 1.728
O -1.403 -1.821 2.047
H 0.509 2.203 -1.435
H 1.263 1.345 -2.784
H -0.236 0.731 -2.083
H 2.469 0.858 -0.653
H 1.692 -0.616 -1.272
H -0.188 -0.295 2.608
H -2.526 0.131 1.154
H -1.461 -2.272 1.194

16
CCOC(=O)C(O)O conformer 3, 0.18 kcal/mol
C 1.636 -0.472 -1.785
C 0.197 -0.840 -1.515
O -0.074 -0.845 -0.094
C -0.359 0.329 0.445
O -0.385 1.387 -0.141
C -0.722 0.220 1.925
O -2.065 -0.180 2.030
O -0.475 1.440 2.534
H 2.307 -1.152 -1.265
H 1.839 0.547 -1.465
H 1.835 -0.543 -2.854
H -0.025 -1.855 -1.830
H -0.491 -0.148 -1.994
H -0.143 -0.559 2.412
H -2.609 0.569 1.768
H -0.466 2.103 1.830

### NC(=O)CC(=O)CCC(=O)O

conformer,shape,relative energy (kcal/mol)
1,H12-N1-C2-O3 -165°; N1-C2-C4-C5 -35°; C2-C4-C5-O6 27°; C4-C5-C7-C8 -158°; C5-C7-C8-C9 66°; hydrogen bond N1-H···O6 1.99 Å,0.00
2,H12-N1-C2-O3 8°; N1-C2-C4-C5 32°; C2-C4-C5-O6 -24°; C4-C5-C7-C8 154°; C5-C7-C8-C9 -66°; hydrogen bond N1-H···O6 1.98 Å,0.02
3,H12-N1-C2-O3 8°; N1-C2-C4-C5 41°; C2-C4-C5-O6 -40°; C4-C5-C7-C8 175°; C5-C7-C8-C9 179°; hydrogen bond N1-H···O6 2.02 Å,1.41
4,H12-N1-C2-O3 5°; N1-C2-C4-C5 104°; C2-C4-C5-O6 -112°; C4-C5-C7-C8 158°; C5-C7-C8-C9 -66°,1.89

### CCC(=O)CCC(=O)F

conformer,shape,relative energy (kcal/mol)
1,C1-C2-C3-O4 -8°; C2-C3-C5-C6 159°; C3-C5-C6-C7 -67°; C5-C6-C7-O8 -6°,0.00
2,C1-C2-C3-O4 6°; C2-C3-C5-C6 -164°; C3-C5-C6-C7 68°; C5-C6-C7-O8 8°,0.00
3,C1-C2-C3-O4 0°; C2-C3-C5-C6 -180°; C3-C5-C6-C7 -180°; C5-C6-C7-O8 1°,0.83
4,C1-C2-C3-O4 91°; C2-C3-C5-C6 164°; C3-C5-C6-C7 -69°; C5-C6-C7-O8 -8°,0.84
5,C1-C2-C3-O4 127°; C2-C3-C5-C6 -164°; C3-C5-C6-C7 68°; C5-C6-C7-O8 7°,1.31

18
CCC(=O)CCC(=O)F conformer 1, 0.00 kcal/mol
C 0.684 2.363 -1.431
C -0.290 1.565 -0.585
C 0.331 0.354 0.062
O 1.453 -0.021 -0.193
C -0.526 -0.381 1.078
C -0.061 -1.808 1.282
C -0.288 -2.628 0.052
O -0.844 -2.320 -0.947
F 0.220 -3.868 0.196
H 0.180 3.203 -1.904
H 1.501 2.746 -0.823
H 1.119 1.736 -2.205
H -1.127 1.196 -1.185
H -0.740 2.176 0.202
H -1.570 -0.345 0.767
H -0.455 0.173 2.018
H -0.588 -2.294 2.103
H 1.003 -1.846 1.511

18
CCC(=O)CCC(=O)F conformer 2, 0.00 kcal/mol
C -0.307 1.511 -2.397
C -0.913 0.671 -1.290
C 0.116 -0.035 -0.443
O 1.305 0.156 -0.567
C -0.416 -1.022 0.580
C 0.630 -1.382 1.613
C 0.948 -0.210 2.488
O 0.410 0.843 2.530
F 1.974 -0.489 3.316
H -1.088 2.008 -2.970
H 0.281 0.895 -3.074
H 0.357 2.268 -1.985
H -1.509 1.284 -0.608
H -1.600 -0.083 -1.684
H -1.307 -0.604 1.050
H -0.735 -1.915 0.037
H 1.557 -1.704 1.142
H 0.296 -2.192 2.262

18
CCC(=O)CCC(=O)F conformer 3, 0.83 kcal/mol
C 1.886 2.382 -0.384
C 0.979 1.498 0.451
C 0.365 0.362 -0.332
O 0.586 0.193 -1.511
C -0.549 -0.564 0.440
C -1.112 -1.668 -0.430
C -2.017 -2.577 0.335
O -2.332 -2.528 1.474
F -2.494 -3.558 -0.461
H 2.298 3.185 0.224
H 2.708 1.807 -0.803
H 1.339 2.822 -1.215
H 0.161 2.072 0.893
H 1.517 1.062 1.296
H 0.006 -0.979 1.284
H -1.352 0.027 0.885
H -0.319 -2.272 -0.872
H -1.671 -1.265 -1.274

18
CCC(=O)CCC(=O)F conformer 4, 0.84 kcal/mol
C -2.139 -0.979 0.316
C -0.919 -1.647 -0.324
C 0.324 -0.874 0.032
O 0.991 -1.140 1.008
C 0.693 0.283 -0.878
C 1.693 1.215 -0.230
C 1.076 1.959 0.912
O -0.058 1.985 1.247
F 2.001 2.686 1.571
H -3.047 -1.517 0.051
H -2.245 0.054 -0.012
H -2.042 -0.976 1.400
H -0.805 -2.663 0.050
H -1.037 -1.680 -1.408
H -0.215 0.815 -1.164
H 1.107 -0.145 -1.794
H 2.073 1.957 -0.934
H 2.550 0.666 0.158

### COC(=O)/C(O)=C/C(=O)CN

conformer,shape,relative energy (kcal/mol)
1,C1-O2-C3-O4 0°; O2-C3-C5-O6 -1°; C3-C5-O6-H15 -180°; C5-C7-C8-O9 0°; C7-C8-C10-N11 179°; hydrogen bond O6-H···O9 1.69 Å,0.00
2,C1-O2-C3-O4 0°; O2-C3-C5-O6 2°; C3-C5-O6-H15 -179°; C5-C7-C8-O9 0°; C7-C8-C10-N11 -23°; hydrogen bond O6-H···O9 1.66 Å,1.70
3,C1-O2-C3-O4 0°; O2-C3-C5-O6 -179°; C3-C5-O6-H15 180°; C5-C7-C8-O9 1°; C7-C8-C10-N11 -166°; hydrogen bond O6-H···O9 1.70 Å,1.71
4,C1-O2-C3-O4 0°; O2-C3-C5-O6 -177°; C3-C5-O6-H15 180°; C5-C7-C8-O9 1°; C7-C8-C10-N11 25°; hydrogen bond O6-H···O9 1.67 Å,2.30
5,C1-O2-C3-O4 0°; O2-C3-C5-O6 180°; C3-C5-O6-H15 0°; C5-C7-C8-O9 -180°; C7-C8-C10-N11 180°; hydrogen bond O6-H···O4 2.00 Å,3.97